Calculated positions (Å) and forces (eV/Å, ±0.009), distorted molecules. Atoms in the order of the SMILES, hydrogens last

# CC(C)/C(CCC(=O)O)=N\O

Energy above the relaxed shape: 4.349 eV

atom  x (Å)   y (Å)   z (Å)   Fx (eV/Å)  Fy (eV/Å)  Fz (eV/Å)
C1    -1.336  -1.706  -0.042  -6.109     -4.114     2.004
C2    -0.826  -0.977  1.091   4.794      -3.030     2.013
C3    0.211   -1.980  1.891   5.173      8.430      -4.250
C4    -0.139  0.179   0.627   -2.807     7.743      -1.509
C5    1.174   0.197   -0.017  2.587      3.039      1.109
C6    1.690   1.502   -0.808  -11.453    0.815      2.020
C7    0.676   1.545   -2.092  4.034      -0.511     1.258
O8    0.274   0.565   -2.643  -0.875     -0.311     -0.118
O9    0.641   2.767   -2.596  -0.136     0.804      0.317
N10   -0.840  1.427   0.498   1.923      -5.308     0.811
O11   -2.208  1.272   0.985   2.245      -2.394     -0.038
H12   -2.326  -1.280  -0.342  1.213      -0.041     -0.782
H13   -1.820  -2.718  0.541   1.107      2.092      -1.603
H14   -0.738  -2.189  -0.763  0.971      0.431      -0.911
H15   -1.392  -0.780  1.922   -2.600     0.853      0.963
H16   1.129   -2.141  1.258   -1.279     -0.920     0.098
H17   -0.152  -2.715  2.352   -3.206     -6.065     2.932
H18   0.781   -1.382  2.644   -0.923     -0.008     0.021
H19   1.332   -0.641  -0.597  0.256      -1.859     -1.289
H20   1.932   0.209   0.771   0.012      -0.721     0.344
H21   2.654   1.501   -0.951  4.962      0.185      -1.159
H22   1.197   2.438   -0.183  2.062      -2.129     -1.343
H23   0.248   2.690   -3.457  -0.530     0.069      -0.726
H24   -2.402  2.153   0.867   -1.419     2.949      -0.161

# O=C(O)c1cccnc1C(=O)OO

Energy above the relaxed shape: 2.986 eV

atom  x (Å)   y (Å)   z (Å)   Fx (eV/Å)  Fy (eV/Å)  Fz (eV/Å)
O1    -1.735  1.171   -1.207  0.259      -0.145     0.155
C2    -0.601  1.478   -0.944  0.316      0.663      -0.182
O3    -0.068  2.669   -1.270  -0.033     -0.158     0.052
C4    0.360   0.601   -0.233  -6.438     -3.483     -0.664
C5    1.565   0.707   0.131   4.123      14.605     -5.009
C6    2.506   0.127   0.708   4.092      -6.018     4.040
C7    2.010   -1.114  1.086   0.726      -1.380     0.870
N8    0.761   -1.517  0.837   0.073      0.069      -0.015
C9    -0.036  -0.670  0.189   -1.571     -0.856     -0.166
C10   -1.404  -1.225  -0.089  0.046      -0.173     0.166
O11   -1.705  -1.909  -1.030  -0.035     -0.010     -0.076
O12   -2.240  -0.918  0.910   -0.017     0.003      -0.014
O13   -3.538  -1.485  0.661   -0.015     0.012      -0.007
H14   -0.764  3.159   -1.725  0.003      -0.006     0.006
H15   2.003   1.976   -0.276  -1.175     -3.332     1.058
H16   3.526   0.399   0.937   -0.268     0.402      -0.271
H17   2.635   -1.822  1.614   -0.080     -0.187     0.052
H18   -3.375  -1.918  -0.203  -0.009     -0.004     0.005

# C#CC[C@H](C=C)S/C=C\Cc1ccccc1

Energy above the relaxed shape: 0.566 eV

atom  x (Å)   y (Å)   z (Å)   Fx (eV/Å)  Fy (eV/Å)  Fz (eV/Å)
C1    0.385   3.661   4.810   -0.014     1.907      1.980
C2    0.409   2.849   3.963   -0.095     -2.651     -3.234
C3    0.428   1.881   2.832   0.101      -1.132     2.052
C4    0.283   2.489   1.501   -2.311     0.311      -1.038
C5    -1.090  3.122   1.228   0.301      0.196      -0.384
C6    -2.202  3.046   1.974   2.233      -1.052     0.874
S7    0.655   1.335   0.154   -0.617     -1.065     -0.040
C8    -0.669  0.136   0.393   -0.097     0.132      -0.052
C9    -0.575  -1.194  0.174   0.618      0.880      0.125
C10   0.686   -1.921  -0.242  -0.357     -0.968     0.554
C11   0.656   -2.333  -1.706  -0.121     0.135      -0.257
C12   0.622   -3.683  -2.103  -0.090     0.599      2.991
C13   0.545   -4.014  -3.408  0.186      1.033      -0.763
C14   0.561   -3.007  -4.359  -0.430     0.019      -0.963
C15   0.580   -1.660  -4.047  0.135      -0.715     1.438
C16   0.615   -1.337  -2.695  0.294      1.142      1.037
H17   0.372   4.400   5.549   -0.010     0.431      0.524
H18   1.396   1.358   2.861   -0.372     -0.040     0.089
H19   -0.380  1.118   2.988   0.761      0.523      -0.071
H20   1.017   3.228   1.341   0.918      1.045      -0.099
H21   -1.100  3.662   0.279   -0.132     -0.051     0.250
H22   -3.086  3.550   1.727   -1.067     0.473      -0.374
H23   -2.128  2.500   2.926   -0.408     0.360      -0.433
H24   -1.645  0.571   0.679   0.716      -0.191     -0.177
H25   -1.484  -1.753  0.325   -0.089     -0.263     -0.112
H26   0.796   -2.853  0.407   -0.022     1.165      -0.809
H27   1.536   -1.257  -0.065  -0.011     -0.160     0.060
H28   0.604   -4.438  -1.287  0.078      0.436      -0.814
H29   0.479   -5.017  -3.668  -0.072     -1.541     -0.681
H30   0.460   -3.260  -5.392  0.115      -0.312     -0.522
H31   0.573   -0.908  -4.792  -0.036     0.489      -0.591
H32   0.646   -0.268  -2.342  -0.104     -1.137     -0.564